Isomers (calculated, isolated molecules, 298.15 K):

**C7H8 (±0.007 eV)**

isomer	ΔH relative to the lowest isomer listed (eV)
C=C[C@H]1[C@H]2C=C[C@@H]12	0.008
C=C[C@@H]1[C@H]2C=C[C@@H]12	0.000

**C7H13NO2 (±0.02 eV)**

isomer	ΔH relative to the lowest isomer listed (eV)
C=C(C)CC(=O)OCCN	0.080
CC(=O)CC[C@@H](C=O)CN	0.062
CN(C)C(=C=O)CCCO	1.458
CC(C)(C)/C=N/C(=O)CO	0.000